Conformers, calculated (isolated molecules, atoms numbered as in the SMILES, hydrogens last, machine-learned potential, ±0.1 kcal/mol):

CC(O)(O)CS

conformer,shape,relative energy (kcal/mol)
1,C1-C2-O3-H10 168°; C1-C2-O4-H11 68°; C1-C2-C5-S6 -173°; C2-C5-S6-H14 -63°,0.00
2,C1-C2-O3-H10 172°; C1-C2-O4-H11 71°; C1-C2-C5-S6 -172°; C2-C5-S6-H14 107°,1.85
3,C1-C2-O3-H10 -175°; C1-C2-O4-H11 52°; C1-C2-C5-S6 60°; C2-C5-S6-H14 59°,2.47
4,C1-C2-O3-H10 174°; C1-C2-O4-H11 -50°; C1-C2-C5-S6 -58°; C2-C5-S6-H14 86°,4.08

CC(O)(O)Cc1ccc(N)cc1

conformer,shape,relative energy (kcal/mol)
1,C1-C2-O3-H16 172°; C1-C2-O4-H17 66°; C1-C2-C5-C6 -170°; C2-C5-C6-C7 -81°; C8-C9-N10-H22 -156°,0.00
2,C1-C2-O3-H16 171°; C1-C2-O4-H17 66°; C1-C2-C5-C6 -171°; C2-C5-C6-C7 -80°; C8-C9-N10-H22 27°,0.03
3,C1-C2-O3-H16 174°; C1-C2-O4-H17 -174°; C1-C2-C5-C6 180°; C2-C5-C6-C7 -89°; C8-C9-N10-H22 -26°,1.03
4,C1-C2-O3-H16 -178°; C1-C2-O4-H17 53°; C1-C2-C5-C6 53°; C2-C5-C6-C7 -105°; C8-C9-N10-H22 -156°,1.37
5,C1-C2-O3-H16 -66°; C1-C2-O4-H17 -60°; C1-C2-C5-C6 63°; C2-C5-C6-C7 -93°; C8-C9-N10-H22 -27°,2.76

CC(O)(O)Cc1ccccc1

conformer,shape,relative energy (kcal/mol)
1,C1-C2-O3-H15 172°; C1-C2-O4-H16 66°; C1-C2-C5-C6 -171°; C2-C5-C6-C7 -81°,0.00
2,C1-C2-O3-H15 -53°; C1-C2-O4-H16 177°; C1-C2-C5-C6 -53°; C2-C5-C6-C7 -74°,1.18
3,C1-C2-O3-H15 175°; C1-C2-O4-H16 -174°; C1-C2-C5-C6 180°; C2-C5-C6-C7 -89°,1.24
4,C1-C2-O3-H15 -56°; C1-C2-O4-H16 174°; C1-C2-C5-C6 53°; C2-C5-C6-C7 -101°,1.65

CC(O)(O)F

conformer,shape,relative energy (kcal/mol)
1,C1-C2-O3-H9 -168°; C1-C2-O4-H10 -70°,0.00
2,C1-C2-O3-H9 -64°; C1-C2-O4-H10 179°,1.34
3,C1-C2-O3-H9 164°; C1-C2-O4-H10 -173°,1.49

CC(O)(O)OC(F)(F)F

conformer,shape,relative energy (kcal/mol)
1,C1-C2-O3-H13 -169°; C1-C2-O4-H14 -61°; C1-C2-O5-C6 165°; C2-O5-C6-F7 42°,0.00
2,C1-C2-O3-H13 64°; C1-C2-O4-H14 170°; C1-C2-O5-C6 -49°; C2-O5-C6-F7 78°,0.77
3,C1-C2-O3-H13 76°; C1-C2-O4-H14 168°; C1-C2-O5-C6 45°; C2-O5-C6-F7 -78°,0.91
4,C1-C2-O3-H13 176°; C1-C2-O4-H14 -8°; C1-C2-O5-C6 -87°; C2-O5-C6-F7 162°,2.34
5,C1-C2-O3-H13 66°; C1-C2-O4-H14 -50°; C1-C2-O5-C6 49°; C2-O5-C6-F7 42°,4.11

CC(O)(O)S(C)(=O)=O

conformer,shape,relative energy (kcal/mol)
1,C1-C2-O3-H12 -172°; C1-C2-O4-H13 -162°; C1-C2-S5-C6 -72°; hydrogen bond O4-H···O8 2.24 Å,0.00
2,C1-C2-O3-H12 161°; C1-C2-O4-H13 86°; C1-C2-S5-C6 88°; hydrogen bond O3-H···O8 2.11 Å,0.83
3,C1-C2-O3-H12 -57°; C1-C2-O4-H13 -67°; C1-C2-S5-C6 -169°,2.04
4,C1-C2-O3-H12 -180°; C1-C2-O4-H13 -45°; C1-C2-S5-C6 58°,3.09